**Bond dissociation enthalpies of CS(=O)(=O)C(O)CC(=O)C[N+](=O)[O-] (computed, isolated molecules, 298.15 K, from a machine-learned potential, ±0.02 eV)**

bond: radicals formed; bond dissociation enthalpy (eV)
C-N: [CH2]C(=O)CC(O)S(C)(=O)=O + O=[N+][O-]; 2.214
C-S: C[S](=O)=O + O=C(C[CH]O)C[N+](=O)[O-]; 3.015
C-S: [CH3] + O=C(CC(O)[S](=O)=O)C[N+](=O)[O-]; 3.131
C-C: CS(=O)(=O)[CH]O + [CH2]C(=O)C[N+](=O)[O-]; 3.506
C-C: CS(=O)(=O)C(O)C[C]=O + [CH2][N+](=O)[O-]; 3.627
C-C: [CH2]C(O)S(C)(=O)=O + O=[C]C[N+](=O)[O-]; 3.748
C-H: CS(=O)(=O)[C](O)CC(=O)C[N+](=O)[O-] + [H]; 4.118
C-H: CS(=O)(=O)C(O)[CH]C(=O)C[N+](=O)[O-] + [H]; 4.155
C-H: CS(=O)(=O)C(O)CC(=O)[CH][N+](=O)[O-] + [H]; 4.208
C-O: CS(=O)(=O)[CH]CC(=O)C[N+](=O)[O-] + [OH]; 4.237
C-H: [CH2]S(=O)(=O)C(O)CC(=O)C[N+](=O)[O-] + [H]; 4.548
O-H: CS(=O)(=O)C([O])CC(=O)C[N+](=O)[O-] + [H]; 4.810